**Bond lengths and angles (calculated, isolated molecules, atoms numbered as in the SMILES, hydrogens last)**

CC(=O)Oc1cccnc1C#N

bond	length (Å)
C1-C2	1.492
C2=O3	1.194
C2-O4	1.381
O4-C5	1.377
C5:C6	1.382
C6:C7	1.387
C7:C8	1.392
C8:N9	1.332
N9:C10	1.335
C10-C11	1.441
C11#N12	1.157
C10:C5	1.394

angle	value (degrees)
C1-C2-O3	127.6
C1-C2-O4	110.1
O3-C2-O4	122.3
C2-O4-C5	115.7
O4-C5-C6	120.6
O4-C5-C10	120.2
C6-C5-C10	119.1
C5-C6-C7	117.9
C6-C7-C8	119.0
C7-C8-N9	123.6
C8-N9-C10	117.1
N9-C10-C11	117.9
N9-C10-C5	123.3
C11-C10-C5	118.7

COCN(C)/C=C/Oc1ccccc1

bond	length (Å)
C1-O2	1.414
O2-C3	1.412
C3-N4	1.433
N4-C5	1.445
N4-C6	1.385
C6=C7	1.337
C7-O8	1.384
O8-C9	1.368
C9:C10	1.394
C10:C11	1.386
C11:C12	1.394
C12:C13	1.387
C13:C14	1.394
C14:C9	1.390

angle	value (degrees)
C1-O2-C3	113.1
O2-C3-N4	115.5
C3-N4-C5	116.1
C3-N4-C6	118.3
C5-N4-C6	117.4
N4-C6-C7	126.1
C6-C7-O8	118.6
C7-O8-C9	116.7
O8-C9-C10	115.9
O8-C9-C14	123.6
C10-C9-C14	120.4
C9-C10-C11	119.7
C10-C11-C12	120.5
C11-C12-C13	119.3

COCN(C)/C=C\Oc1ccccc1

bond	length (Å)
C1-O2	1.413
O2-C3	1.411
C3-N4	1.433
N4-C5	1.453
N4-C6	1.382
C6=C7	1.339
C7-O8	1.381
O8-C9	1.368
C9:C10	1.394
C10:C11	1.386
C11:C12	1.394
C12:C13	1.388
C13:C14	1.394
C14:C9	1.390

angle	value (degrees)
C1-O2-C3	112.9
O2-C3-N4	115.2
C3-N4-C5	115.2
C3-N4-C6	117.7
C5-N4-C6	120.6
N4-C6-C7	130.8
C6-C7-O8	123.9
C7-O8-C9	117.0
O8-C9-C10	115.9
O8-C9-C14	123.6
C10-C9-C14	120.5
C9-C10-C11	119.6
C10-C11-C12	120.5
C11-C12-C13	119.3

C=CC/N=C/CC

bond	length (Å)
C1=C2	1.331
C2-C3	1.500
C3-N4	1.448
N4=C5	1.267
C5-C6	1.497
C6-C7	1.518

angle	value (degrees)
C1-C2-C3	125.0
C2-C3-N4	112.4
C3-N4-C5	117.0
N4-C5-C6	122.6
C5-C6-C7	114.1

OB(O)CCCc1ccncc1

bond	length (Å)
O1-B2	1.370
B2-O3	1.361
B2-C4	1.574
C4-C5	1.526
C5-C6	1.532
C6-C7	1.502
C7:C8	1.394
C8:C9	1.388
C9:N10	1.337
N10:C11	1.334
C11:C12	1.391
C12:C7	1.391

angle	value (degrees)
O1-B2-O3	117.2
O1-B2-C4	123.1
O3-B2-C4	119.7
B2-C4-C5	114.8
C4-C5-C6	113.4
C5-C6-C7	112.3
C6-C7-C8	121.0
C6-C7-C12	122.3
C8-C7-C12	116.8
C7-C8-C9	119.5
C8-C9-N10	123.9
C9-N10-C11	116.4
N10-C11-C12	123.9
C11-C12-C7	119.5

N#C[C@]12CCCS[C@H]1CCOC2

bond	length (Å)
N1#C2	1.157
C2-C3	1.473
C3-C4	1.540
C4-C5	1.524
C5-C6	1.519
C6-S7	1.804
S7-C8	1.814
C8-C9	1.529
C9-C10	1.520
C10-O11	1.420
O11-C12	1.408
C8-C3	1.549
C12-C3	1.536

angle	value (degrees)
N1-C2-C3	177.6
C2-C3-C4	106.7
C2-C3-C8	107.0
C2-C3-C12	108.1
C4-C3-C8	113.0
C4-C3-C12	112.2
C8-C3-C12	109.6
C3-C4-C5	115.1
C4-C5-C6	111.7
C5-C6-S7	111.5
C6-S7-C8	98.9
S7-C8-C9	108.3
S7-C8-C3	112.6
C9-C8-C3	109.7